# Conformers (computed, gas phase, atoms numbered as in the SMILES, hydrogens last, ±0.4 kJ/mol)

## C#CCC(C)(C)C#C

conformer,shape,relative energy (kJ/mol)
1,C2-C3-C4-C5 61°,0.0
2,C2-C3-C4-C5 178°,3.0

## C1CCCOCCC1

conformer,shape,relative energy (kJ/mol)
1,differs in other angles,0.0
2,differs in other angles,3.7
3,differs in other angles,17.7

## O=[N+]([O-])c1ccc(-c2cccc(B(O)O)c2)cc1

conformer,shape,relative energy (kJ/mol)
1,O1-N2-C4-C5 178°; C6-C7-C8-C9 -143°; C11-C12-B13-O14 1°; C12-B13-O14-H24 0°; C12-B13-O15-H25 180°,0.0
2,O1-N2-C4-C5 179°; C6-C7-C8-C9 -141°; C11-C12-B13-O14 -179°; C12-B13-O14-H24 0°; C12-B13-O15-H25 -180°,1.0
3,O1-N2-C4-C5 -179°; C6-C7-C8-C9 -142°; C11-C12-B13-O14 179°; C12-B13-O14-H24 -180°; C12-B13-O15-H25 -180°,7.0

## CC(=O)Nc1[nH]cc(Cl)c1N

conformer,shape,relative energy (kJ/mol)
1,C1-C2-N4-C5 180°; C2-N4-C5-N6 1°; C8-C10-N11-H18 -58°; hydrogen bond N6-H···O3 2.05 Å,0.0
2,C1-C2-N4-C5 175°; C2-N4-C5-N6 135°; C8-C10-N11-H18 -132°; hydrogen bond N11-H···O3 2.16 Å,18.9

## CS(=O)(=O)[C@@H](CN)CO

conformer,shape,relative energy (kJ/mol)
1,C1-S2-C5-C6 -157°; S2-C5-C6-N7 78°; C5-C6-N7-H16 -79°; S2-C5-C8-O9 -52°; C5-C8-O9-H20 -53°; hydrogen bond N7-H···O4 2.19 Å; hydrogen bond O9-H···N7 1.98 Å,0.0
2,C1-S2-C5-C6 -177°; S2-C5-C6-N7 85°; C5-C6-N7-H16 178°; S2-C5-C8-O9 -162°; C5-C8-O9-H20 69°; hydrogen bond O9-H···N7 2.11 Å,3.3
3,C1-S2-C5-C6 80°; S2-C5-C6-N7 -70°; C5-C6-N7-H16 163°; S2-C5-C8-O9 77°; C5-C8-O9-H20 -63°; hydrogen bond O9-H···O3 2.00 Å,4.0
4,C1-S2-C5-C6 163°; S2-C5-C6-N7 174°; C5-C6-N7-H16 -81°; S2-C5-C8-O9 -75°; C5-C8-O9-H20 59°; hydrogen bond O9-H···O3 2.05 Å,4.0
5,C1-S2-C5-C6 50°; S2-C5-C6-N7 -81°; C5-C6-N7-H16 172°; S2-C5-C8-O9 -78°; C5-C8-O9-H20 61°; hydrogen bond O9-H···O4 2.07 Å,7.1

## C=CC[C@@H]1CC[C@@H]1OC

conformer,shape,relative energy (kJ/mol)
1,C1-C2-C3-C4 -119°; C2-C3-C4-C5 -75°; C6-C7-O8-C9 176°,0.0
2,C1-C2-C3-C4 -1°; C2-C3-C4-C5 -77°; C6-C7-O8-C9 72°,0.8
3,C1-C2-C3-C4 -117°; C2-C3-C4-C5 -75°; C6-C7-O8-C9 72°,0.9
4,C1-C2-C3-C4 104°; C2-C3-C4-C5 174°; C6-C7-O8-C9 166°,1.9
5,C1-C2-C3-C4 -111°; C2-C3-C4-C5 46°; C6-C7-O8-C9 73°,2.2